**Calculated bonds broken and formed (gas phase, 298.15 K, bond dissociation enthalpies in kcal/mol, machine-learned potential, ±0.5 kcal/mol)**

CC#Cc1cc(CC(=O)O)on1 + Cl (hydrogen chloride) -> CC#Cc1cc(C(Cl)C(=O)O)on1 + [H][H] (hydrogen); broken C-H in CC#Cc1cc(CC(=O)O)on1 82.3, Cl-H in Cl (hydrogen chloride) 103.0; formed C-Cl in CC#Cc1cc(C(Cl)C(=O)O)on1 60.0, H-H in [H][H] (hydrogen) 104.1; ΔH 185.3 - 164.1 = 21.2 kcal/mol

CC#Cc1ccno1 + CCl (chloromethane) -> C (methane) + CC#Cc1cc(Cl)no1; broken H-C in CC#Cc1ccno1 116.8, C-Cl in CCl (chloromethane) 83.6; formed H-C in C (methane) 104.7, C-Cl in CC#Cc1cc(Cl)no1 97.8; ΔH 200.4 - 202.5 = -2.1 kcal/mol